## Calculated bond lengths and angles (isolated molecules, atoms numbered as in the SMILES, hydrogens last)

### C[C@@H]1C[C@@H](NC(=O)Nc2ccccc2)CN1C#C[C@@H]1CCC[C@@H]1Cl

| bond | length (Å) |
| --- | --- |
| C1-C2 | 1.521 |
| C2-C3 | 1.530 |
| C3-C4 | 1.555 |
| C4-N5 | 1.451 |
| N5-C6 | 1.383 |
| C6=O7 | 1.219 |
| C6-N8 | 1.369 |
| N8-C9 | 1.404 |
| C9:C10 | 1.399 |
| C10:C11 | 1.386 |
| C11:C12 | 1.391 |
| C12:C13 | 1.389 |
| C13:C14 | 1.392 |
| C4-C15 | 1.539 |
| C15-N16 | 1.468 |
| N16-C17 | 1.354 |
| C17#C18 | 1.208 |
| C18-C19 | 1.455 |
| C19-C20 | 1.541 |
| C20-C21 | 1.546 |
| C21-C22 | 1.540 |
| C22-C23 | 1.520 |
| C23-Cl24 | 1.796 |
| N16-C2 | 1.481 |
| C23-C19 | 1.533 |
| C14:C9 | 1.396 |

| angle | value (degrees) |
| --- | --- |
| C1-C2-C3 | 113.4 |
| C1-C2-N16 | 112.9 |
| C3-C2-N16 | 101.2 |
| C2-C3-C4 | 106.1 |
| C3-C4-N5 | 114.8 |
| C3-C4-C15 | 104.7 |
| N5-C4-C15 | 114.0 |
| C4-N5-C6 | 128.7 |
| N5-C6-O7 | 120.2 |
| N5-C6-N8 | 115.0 |
| O7-C6-N8 | 124.8 |
| C6-N8-C9 | 127.4 |
| N8-C9-C10 | 116.2 |
| N8-C9-C14 | 124.3 |

### C[C@@H]1C[C@@H](NC(=O)Nc2ccccc2)CN1C#C[C@@H]1CCC[C@H]1Cl

| bond | length (Å) |
| --- | --- |
| C1-C2 | 1.521 |
| C2-C3 | 1.531 |
| C3-C4 | 1.556 |
| C4-N5 | 1.452 |
| N5-C6 | 1.384 |
| C6=O7 | 1.219 |
| C6-N8 | 1.368 |
| N8-C9 | 1.403 |
| C9:C10 | 1.400 |
| C10:C11 | 1.386 |
| C11:C12 | 1.392 |
| C12:C13 | 1.389 |
| C13:C14 | 1.392 |
| C4-C15 | 1.540 |
| C15-N16 | 1.465 |
| N16-C17 | 1.350 |
| C17#C18 | 1.209 |
| C18-C19 | 1.465 |
| C19-C20 | 1.541 |
| C20-C21 | 1.545 |
| C21-C22 | 1.543 |
| C22-C23 | 1.522 |
| C23-Cl24 | 1.799 |
| N16-C2 | 1.476 |
| C23-C19 | 1.535 |
| C14:C9 | 1.395 |

| angle | value (degrees) |
| --- | --- |
| C1-C2-C3 | 113.6 |
| C1-C2-N16 | 112.9 |
| C3-C2-N16 | 101.1 |
| C2-C3-C4 | 106.4 |
| C3-C4-N5 | 114.7 |
| C3-C4-C15 | 104.6 |
| N5-C4-C15 | 114.1 |
| C4-N5-C6 | 129.1 |
| N5-C6-O7 | 120.3 |
| N5-C6-N8 | 114.8 |
| O7-C6-N8 | 124.9 |
| C6-N8-C9 | 127.7 |
| N8-C9-C10 | 116.0 |
| N8-C9-C14 | 124.4 |

### C[C@@H]1C[C@@H](NC(=O)Nc2ccccc2)CN1C#C[C@H]1CCC[C@@H]1Cl

| bond | length (Å) |
| --- | --- |
| C1-C2 | 1.518 |
| C2-C3 | 1.539 |
| C3-C4 | 1.532 |
| C4-N5 | 1.454 |
| N5-C6 | 1.378 |
| C6=O7 | 1.217 |
| C6-N8 | 1.376 |
| N8-C9 | 1.404 |
| C9:C10 | 1.395 |
| C10:C11 | 1.392 |
| C11:C12 | 1.389 |
| C12:C13 | 1.391 |
| C13:C14 | 1.386 |
| C4-C15 | 1.517 |
| C15-N16 | 1.464 |
| N16-C17 | 1.344 |
| C17#C18 | 1.210 |
| C18-C19 | 1.464 |
| C19-C20 | 1.541 |
| C20-C21 | 1.544 |
| C21-C22 | 1.544 |
| C22-C23 | 1.522 |
| C23-Cl24 | 1.801 |
| N16-C2 | 1.485 |
| C23-C19 | 1.534 |
| C14:C9 | 1.398 |

| angle | value (degrees) |
| --- | --- |
| C1-C2-C3 | 112.8 |
| C1-C2-N16 | 113.3 |
| C3-C2-N16 | 102.9 |
| C2-C3-C4 | 105.3 |
| C3-C4-N5 | 112.9 |
| C3-C4-C15 | 101.5 |
| N5-C4-C15 | 108.3 |
| C4-N5-C6 | 118.2 |
| N5-C6-O7 | 122.4 |
| N5-C6-N8 | 112.9 |
| O7-C6-N8 | 124.7 |
| C6-N8-C9 | 128.2 |
| N8-C9-C10 | 123.7 |
| N8-C9-C14 | 116.7 |